**Effects of one substituent (computed, isolated molecules, 298.15 K, ±0.5 kcal/mol)**

Addition of bromine to the C=C bond with BrBr:

substituent: molecule, product, reaction enthalpy (kcal/mol)
fluoro: O=S1(=O)CCC=C1F, O=S1(=O)CCC(Br)C1(F)Br, -24.8
aminomethyl: NCC1=CCCS1(=O)=O, NCC1(Br)C(Br)CCS1(=O)=O, -22.9
acetoxy: CC(=O)OC1=CCCS1(=O)=O, CC(=O)OC1(Br)C(Br)CCS1(=O)=O, -22.3
2-oxopropyl: CC(=O)CC1=CCCS1(=O)=O, CC(=O)CC1(Br)C(Br)CCS1(=O)=O, -22.3
bromo: O=S1(=O)CCC=C1Br, O=S1(=O)CCC(Br)C1(Br)Br, -20.2
oxiranyl: O=S1(=O)CCC=C1C1CO1, O=S1(=O)CCC(Br)C1(Br)C1CO1, -19.5
4-chlorophenyl: O=S1(=O)CCC=C1c1ccc(Cl)cc1, O=S1(=O)CCC(Br)C1(Br)c1ccc(Cl)cc1, -19.4
carbamoyl: NC(=O)C1=CCCS1(=O)=O, NC(=O)C1(Br)C(Br)CCS1(=O)=O, -18.0

Bond dissociation enthalpy:

substituent: molecule, product, bond dissociation enthalpy (kcal/mol)
dimethylamino: CN(C)CC(=O)N=[N+]=[N-], CN(C)[CH]C(=O)N=[N+]=[N-] + [H], 77.5
4-chlorophenyl: [N-]=[N+]=NC(=O)Cc1ccc(Cl)cc1, [N-]=[N+]=NC(=O)[CH]c1ccc(Cl)cc1 + [H], 85.4
chloro: [N-]=[N+]=NC(=O)CCl, [N-]=[N+]=NC(=O)[CH]Cl + [H], 89.9
benzyl: [N-]=[N+]=NC(=O)CCc1ccccc1, [N-]=[N+]=NC(=O)[CH]Cc1ccccc1 + [H], 92.8
dihydroxyboryl: [N-]=[N+]=NC(=O)CB(O)O, [N-]=[N+]=NC(=O)[CH]B(O)O + [H], 93.1
fluoromethyl: [N-]=[N+]=NC(=O)CCF, [N-]=[N+]=NC(=O)[CH]CF + [H], 94.6
trimethylsilyl: C[Si](C)(C)CC(=O)N=[N+]=[N-], C[Si](C)(C)[CH]C(=O)N=[N+]=[N-] + [H], 95.9
methylsulfonyl: CS(=O)(=O)CC(=O)N=[N+]=[N-], CS(=O)(=O)[CH]C(=O)N=[N+]=[N-] + [H], 100.8

Loss of carbon dioxide:

2-furyl: O=C(O)C(NC1CC1)c1ccco1, c1coc(CNC2CC2)c1 + O=C=O, -7.4
difluoromethyl: O=C(O)C(NC1CC1)C(F)F, FC(F)CNC1CC1 + O=C=O, -7.2
4-aminophenyl: Nc1ccc(C(NC2CC2)C(=O)O)cc1, Nc1ccc(CNC2CC2)cc1 + O=C=O, -5.5
H: O=C(O)CNC1CC1, CNC1CC1 + O=C=O, -5.1
ethyl: CCC(NC1CC1)C(=O)O, CCCNC1CC1 + O=C=O, -4.5
carbamoyl: NC(=O)C(NC1CC1)C(=O)O, NC(=O)CNC1CC1 + O=C=O, -2.6